Reaction energies, calculated (isolated molecules, 298.15 K, from a machine-learned potential, ±3 kJ/mol)

reaction,heat of reaction (kJ/mol),ΔG (kJ/mol)
COCC(C)[N+](=O)[O-] + 3 [H][H] = COCC(C)N + 2 O,-435,-420
COCC(C)[N+](=O)[O-] + ClCl = COC(Cl)C(C)[N+](=O)[O-] + Cl,-135,-131
COCC(C)[N+](=O)[O-] + C = CC(C)[N+](=O)[O-] + COC,19,13
COCC(C)[N+](=O)[O-] + ClCl = COCC(CCl)[N+](=O)[O-] + Cl,-109,-105
COc1ccc(F)nn1 + ClCl = COc1cc(Cl)c(F)nn1 + Cl,-108,-106
COc1ccc(F)nn1 + O[N+](=O)[O-] = COc1nnc(F)cc1[N+](=O)[O-] + O,-83,-78
COc1ccc(F)nn1 + ClCl = Fc1ccc(OCCl)nn1 + Cl,-118,-116
COc1ccc(F)nn1 + ClCl = COc1nnc(F)cc1Cl + Cl,-111,-108
NCCC(N)CCN + C = CC(N)CCN + CCN,10,2
NCCC(N)CCN + C = CCC(N)CCN + CN,17,10
NCCC(N)CCN + ClCl = NCCC(N)CC(N)Cl + Cl,-158,-154
NCCC(N)CCN + ClCl = NCCC(N)(Cl)CCN + Cl,-164,-158